Reaction thermochemistry, calculated (isolated molecules, 298.15 K, ±2 kJ/mol):

reaction: reaction enthalpy (kJ/mol)
Cc1ccc(N)s1 + ClCl (chlorine) = Cc1cc(Cl)c(N)s1 + Cl (hydrogen chloride): -124
Cc1ccc(N)s1 + O[N+](=O)[O-] (nitric acid) = Cc1cc([N+](=O)[O-])c(N)s1 + O (water): -149
Cc1ccc(N)s1 + ClCl (chlorine) = Nc1ccc(CCl)s1 + Cl (hydrogen chloride): -115
Cc1ccc(O)s1 + ClCl (chlorine) = Cc1cc(Cl)c(O)s1 + Cl (hydrogen chloride): -123
Cc1ccc(O)s1 + ClCl (chlorine) = Oc1ccc(CCl)s1 + Cl (hydrogen chloride): -113
Cc1ccc(O)s1 + O[N+](=O)[O-] (nitric acid) = Cc1sc(O)cc1[N+](=O)[O-] + O (water): -126
Clc1cccs1 (2-chlorothiophene) + ClCl (chlorine) = Clc1ccc(Cl)s1 + Cl (hydrogen chloride): -104
Clc1cccs1 (2-chlorothiophene) + ClCl (chlorine) = Clc1ccsc1Cl + Cl (hydrogen chloride): -112
Clc1cccs1 (2-chlorothiophene) + O[N+](=O)[O-] (nitric acid) = O=[N+]([O-])c1ccsc1Cl + O (water): -103
Clc1cccs1 (2-chlorothiophene) + O[N+](=O)[O-] (nitric acid) = O=[N+]([O-])c1csc(Cl)c1 + O (water): -117